**Geometry and vibrations (calculated, isolated molecules, Å, at the energy minimum)**

C=C(/C=N/O)c1nnns1, C4H4N4OS:

Vibrational wavenumbers, cm⁻¹: 46, 120, 158, 162, 255, 261, 352, 392, 420, 504, 565, 607, 634, 667, 698, 748, 758, 939, 957, 969, 993, 1020, 1062, 1166, 1248, 1282, 1324, 1406, 1465, 1489, 1641, 1685, 3142, 3164, 3269, 3834
Zero-point energy: 2.443 eV
Entropy at 298.15 K (vibrations below 60 cm^-1 counted as 60): 393.5 J/(mol K)
Rotational constants (GHz): 2.110, 0.896, 0.629

14
C=C(/C=N/O)c1nnns1
C -0.399 -1.115 -1.701
C -0.049 -0.386 -0.629
C 1.323 0.082 -0.490
N 1.664 0.769 0.530
O 3.008 1.119 0.473
C -1.051 -0.060 0.398
N -2.295 -0.478 0.303
N -3.046 -0.063 1.344
N -2.431 0.647 2.218
S -0.828 0.862 1.811
H 0.334 -1.355 -2.457
H -1.411 -1.469 -1.821
H 2.042 -0.163 -1.266
H 3.139 1.611 1.287

C[Si](C)(C)c1cccnc1C(=O)O, C9H13NO2Si:

Vibrational wavenumbers, cm⁻¹: 48, 70, 114, 125, 127, 138, 166, 178, 216, 222, 234, 236, 265, 299, 351, 429, 437, 491, 550, 634, 650, 690, 692, 706, 714, 717, 764, 779, 787, 820, 826, 840, 869, 872, 874, 979, 1013, 1073, 1091, 1154, 1168, 1224, 1284, 1287, 1288, 1295, 1315, 1406, 1455, 1459, 1464, 1468, 1468, 1478, 1485, 1489, 1607, 1615, 1827, 3022, 3029, 3030, 3100, 3101, 3103, 3108, 3151, 3154, 3185, 3197, 3212, 3562
Zero-point energy: 5.597 eV
Entropy at 298.15 K (vibrations below 60 cm^-1 counted as 60): 494.5 J/(mol K)
Rotational constants (GHz): 0.937, 0.643, 0.436

26
C[Si](C)(C)c1cccnc1C(=O)O
C 0.160 -0.415 2.547
Si 0.882 0.214 0.949
C 2.476 -0.612 0.451
C 1.287 2.026 1.220
C -0.403 0.194 -0.459
C -0.822 1.414 -1.010
C -1.758 1.458 -2.034
C -2.277 0.265 -2.513
N -1.906 -0.915 -2.020
C -1.006 -0.935 -1.030
C -0.680 -2.327 -0.561
O 0.099 -2.555 0.328
O -1.330 -3.288 -1.212
H -0.053 -1.480 2.511
H 0.866 -0.230 3.360
H -0.761 0.120 2.786
H 2.858 -0.180 -0.475
H 3.225 -0.436 1.226
H 2.362 -1.684 0.318
H 0.422 2.611 1.537
H 2.033 2.096 2.014
H 1.714 2.499 0.334
H -0.413 2.341 -0.634
H -2.081 2.399 -2.455
H -3.007 0.247 -3.311
H -1.888 -2.825 -1.866

CCc1cc(N)[nH]n1, C5H9N3:

Vibrational wavenumbers, cm⁻¹: 38, 122, 139, 205, 264, 306, 397, 436, 476, 596, 663, 711, 742, 766, 793, 802, 972, 1007, 1053, 1068, 1096, 1126, 1166, 1191, 1282, 1342, 1357, 1413, 1451, 1489, 1497, 1505, 1522, 1548, 1626, 1669, 3040, 3045, 3096, 3118, 3124, 3257, 3539, 3637, 3688
Zero-point energy: 3.929 eV
Entropy at 298.15 K (vibrations below 60 cm^-1 counted as 60): 372.1 J/(mol K)
Rotational constants (GHz): 5.277, 1.277, 1.103

17
CCc1cc(N)[nH]n1
C -1.378 -1.947 -1.103
C -0.608 -0.743 -1.640
C -0.152 0.171 -0.552
C 0.826 -0.076 0.444
C 0.850 1.072 1.203
N 1.556 1.436 2.355
N -0.062 1.906 0.663
N -0.687 1.376 -0.419
H -0.758 -2.538 -0.429
H -1.705 -2.594 -1.916
H -2.257 -1.621 -0.549
H -1.237 -0.165 -2.316
H 0.256 -1.086 -2.212
H 1.442 -0.949 0.571
H 2.109 2.270 2.223
H 2.159 0.690 2.662
H -0.353 2.798 1.016

FC(F)(F)c1cccc2c1[C@H](CCCc1ccnnn1)CC2, C16H16F3N3:

Vibrational wavenumbers, cm⁻¹: 11, 14, 21, 26, 54, 68, 115, 150, 155, 177, 198, 232, 244, 271, 305, 326, 334, 339, 381, 391, 436, 461, 506, 510, 543, 554, 592, 605, 616, 631, 684, 685, 739, 756, 769, 797, 805, 822, 831, 848, 874, 893, 915, 928, 940, 964, 983, 995, 1000, 1008, 1020, 1024, 1080, 1082, 1086, 1095, 1108, 1126, 1149, 1163, 1166, 1179, 1196, 1201, 1213, 1221, 1236, 1259, 1276, 1286, 1306, 1322, 1324, 1340, 1346, 1358, 1366, 1368, 1389, 1407, 1428, 1480, 1484, 1489, 1492, 1503, 1506, 1517, 1582, 1617, 1641, 1651, 3022, 3038, 3042, 3051, 3056, 3072, 3084, 3090, 3100, 3109, 3119, 3181, 3193, 3200, 3209, 3220
Zero-point energy: 8.144 eV
Entropy at 298.15 K (vibrations below 60 cm^-1 counted as 60): 586.6 J/(mol K)
Rotational constants (GHz): 0.481, 0.158, 0.140

38
FC(F)(F)c1cccc2c1[C@H](CCCc1ccnnn1)CC2
F -0.963 0.639 4.017
C -0.236 1.533 3.330
F 0.000 2.558 4.153
F 0.950 0.949 3.088
C -0.931 1.958 2.070
C -1.314 3.287 1.905
C -2.016 3.678 0.769
C -2.364 2.743 -0.201
C -1.988 1.418 -0.029
C -1.257 1.020 1.091
C -0.919 -0.452 0.996
C 0.486 -0.652 0.410
C 0.937 -2.106 0.459
C 2.282 -2.323 -0.233
C 2.227 -1.984 -1.693
C 3.092 -1.092 -2.303
C 2.890 -0.883 -3.651
N 1.919 -1.498 -4.331
N 1.124 -2.342 -3.695
N 1.265 -2.590 -2.406
C -2.007 -0.955 0.026
C -2.278 0.233 -0.912
H -1.074 4.012 2.667
H -2.307 4.712 0.653
H -2.932 3.045 -1.070
H -0.975 -0.951 1.964
H 0.480 -0.296 -0.626
H 1.203 -0.033 0.950
H 0.199 -2.750 -0.018
H 1.021 -2.423 1.500
H 2.576 -3.370 -0.138
H 3.058 -1.719 0.241
H 3.872 -0.587 -1.753
H 3.503 -0.206 -4.231
H -1.710 -1.854 -0.512
H -2.914 -1.181 0.588
H -1.604 0.221 -1.772
H -3.295 0.240 -1.300

CS[C@](N)(O)CC(F)F, C4H9F2NOS:

Vibrational wavenumbers, cm⁻¹: 57, 79, 120, 146, 162, 213, 265, 313, 338, 363, 383, 421, 461, 498, 522, 570, 734, 755, 798, 883, 912, 978, 985, 1013, 1087, 1133, 1147, 1172, 1229, 1288, 1327, 1357, 1401, 1422, 1448, 1468, 1477, 1497, 1653, 3053, 3086, 3136, 3141, 3154, 3158, 3520, 3619, 3806
Zero-point energy: 3.828 eV
Entropy at 298.15 K (vibrations below 60 cm^-1 counted as 60): 423.2 J/(mol K)
Rotational constants (GHz): 2.360, 0.806, 0.708

18
CS[C@](N)(O)CC(F)F
C 0.950 0.104 2.435
S -0.265 -1.031 1.744
C -0.144 -0.634 -0.037
N -0.956 -1.641 -0.653
O 1.213 -0.612 -0.461
C -0.681 0.760 -0.336
C -0.407 1.225 -1.743
F -0.888 2.488 -1.895
F -1.069 0.445 -2.650
H 1.879 0.058 1.875
H 0.576 1.125 2.458
H 1.128 -0.227 3.455
H -0.606 -2.567 -0.454
H -1.018 -1.501 -1.651
H 1.596 -1.466 -0.239
H -0.203 1.478 0.328
H -1.754 0.776 -0.160
H 0.645 1.222 -2.015